**Proton affinities, computed (isolated molecules, 298.15 K, from a machine-learned potential, ±0.5 kcal/mol)**

**CC(C)(C)CC(N)C#N**

ion formed: atom; proton affinity (kcal/mol)
CC(C)(C)CC([NH3+])C#N: N; 206.9
CC(C)(C)CC(N)C#[NH+]: N; 193.4

**CC(C)C(C)(N)C#N**

CC(C)C(C)([NH3+])C#N: N; 208.1
CC(C)C(C)(N)C#[NH+]: N; 194.3

**CC(C)C(N)(C#N)CCF**

CC(C)C([NH3+])(C#N)CCF: N; 213.7
CC(C)C(N)(C#[NH+])CCF: N; 196.6

**CC(C)C(N)(C#N)Cc1ccc(Cl)cc1**

CC(C)C([NH3+])(C#N)Cc1ccc(Cl)cc1: N; 211.7
CC(C)C(N)(C#[NH+])Cc1ccc(Cl)cc1: N; 195.1

**CC(C)CC(C)(N)C#N**

CC(C)CC(C)([NH3+])C#N: N; 208.6
CC(C)CC(C)(N)C#[NH+]: N; 195.3

**CC(N)(Br)C#N**

CC([NH3+])(Br)C#N: N; 193.1
CC(N)(Br)C#[NH+]: N; 185.9

**CC(N)(C#N)B(O)O**

CC([NH3+])(C#N)B(O)O: N; 210.1
CC(N)(C#[NH+])B(O)O: N; 197.0

**CC(N)(C#N)C#N**

CC([NH3+])(C#N)C#N: N; 188.4
CC(N)(C#N)C#[NH+]: N; 179.7